**Geometry, calculated (gas phase, Å, at the energy minimum)**

NC(=O)OB(O)c1nnsc1/N=C\c1cccc(Cl)c1, C10H8BClN4O3S:

Rotational constants (GHz): 0.327, 0.217, 0.152

28
NC(=O)OB(O)c1nnsc1/N=C\c1cccc(Cl)c1
N -2.65 -3.62 -1.48
C -2.46 -2.32 -1.19
O -3.28 -1.61 -0.63
O -1.25 -1.90 -1.61
B -0.81 -0.59 -1.44
O -1.55 0.36 -0.85
C 0.62 -0.29 -1.98
N 1.38 -1.29 -2.54
N 2.53 -0.95 -2.96
S 2.81 0.71 -2.71
C 1.29 0.92 -1.97
N 0.82 2.17 -1.60
C 0.57 2.50 -0.40
C 0.77 1.74 0.85
C 1.77 0.77 1.02
C 1.89 0.11 2.23
C 1.01 0.38 3.28
C 0.03 1.35 3.10
Cl -1.06 1.70 4.40
C -0.09 2.04 1.91
H -3.51 -4.05 -1.21
H -1.93 -4.13 -1.95
H -2.40 -0.02 -0.59
H 0.11 3.47 -0.27
H 2.47 0.56 0.22
H 2.66 -0.63 2.37
H 1.09 -0.14 4.22
H -0.85 2.79 1.79

NC(=O)OC(=O)[C@H]1CCCCC[C@H]1F, C9H14FNO3:

Rotational constants (GHz): 1.407, 0.381, 0.350

28
NC(=O)OC(=O)[C@H]1CCCCC[C@H]1F
N 2.63 -0.29 3.69
C 2.59 -1.22 2.72
O 3.29 -2.18 2.61
O 1.63 -1.02 1.71
C 0.72 -0.01 1.66
O 0.53 0.82 2.51
C -0.05 -0.11 0.36
C -1.24 0.85 0.31
C -2.40 0.29 -0.51
C -2.18 0.24 -2.02
C -0.90 -0.45 -2.48
C 0.36 0.34 -2.14
C 0.96 0.04 -0.78
F 1.81 1.11 -0.46
H 1.95 0.45 3.71
H 3.30 -0.43 4.41
H -0.42 -1.14 0.31
H -0.92 1.82 -0.06
H -1.58 1.02 1.33
H -3.29 0.90 -0.31
H -2.63 -0.71 -0.15
H -2.17 1.26 -2.41
H -3.04 -0.25 -2.47
H -0.96 -0.57 -3.57
H -0.85 -1.47 -2.07
H 1.14 0.16 -2.88
H 0.14 1.41 -2.18
H 1.59 -0.85 -0.81

NC(=O)OC(=O)[C@H]1CCCCC[C@@H]1F, C9H14FNO3:

Rotational constants (GHz): 1.331, 0.378, 0.339

28
NC(=O)OC(=O)[C@H]1CCCCC[C@@H]1F
N -2.58 3.46 0.75
C -3.16 2.27 0.96
O -4.32 2.05 1.13
O -2.29 1.16 0.98
C -0.95 1.18 0.74
O -0.30 2.16 0.51
C -0.42 -0.24 0.75
C -0.73 -0.89 -0.62
C 0.27 -0.59 -1.74
C 1.44 -1.57 -1.76
C 2.43 -1.44 -0.61
C 1.82 -1.49 0.80
C 1.05 -0.23 1.14
F 1.08 -0.04 2.52
H -1.59 3.53 0.61
H -3.19 4.26 0.76
H -0.97 -0.78 1.52
H -0.79 -1.97 -0.47
H -1.73 -0.57 -0.91
H -0.26 -0.66 -2.69
H 0.63 0.44 -1.66
H 1.99 -1.45 -2.70
H 1.03 -2.58 -1.77
H 2.97 -0.49 -0.71
H 3.17 -2.23 -0.70
H 1.20 -2.38 0.93
H 2.63 -1.55 1.53
H 1.55 0.63 0.71

NC(=O)OC(=O)[C@H]1CCS[C@H]2CCSC[C@H]21, C10H15NO3S2:

Rotational constants (GHz): 0.798, 0.252, 0.205

31
NC(=O)OC(=O)[C@H]1CCS[C@H]2CCSC[C@H]21
N 0.34 -0.30 -4.69
C 1.39 0.26 -4.08
O 2.34 0.76 -4.60
O 1.35 0.29 -2.67
C 0.42 -0.31 -1.88
O -0.50 -0.98 -2.28
C 0.75 -0.06 -0.42
C 1.16 1.38 -0.14
C 1.70 1.53 1.28
S 0.50 1.08 2.55
C 0.11 -0.59 1.95
C -0.90 -1.23 2.90
C -2.27 -0.56 2.88
S -3.03 -0.63 1.25
C -1.69 0.15 0.32
C -0.37 -0.59 0.49
H -0.35 -0.80 -4.15
H 0.39 -0.37 -5.68
H 1.64 -0.68 -0.24
H 0.31 2.05 -0.27
H 1.93 1.68 -0.84
H 2.59 0.91 1.40
H 1.98 2.56 1.48
H 1.04 -1.17 2.01
H -0.50 -1.19 3.92
H -1.02 -2.28 2.62
H -2.96 -1.07 3.55
H -2.20 0.48 3.20
H -1.60 1.19 0.64
H -2.01 0.13 -0.72
H -0.55 -1.64 0.22